Geometry (computed, gas phase, Å, at the energy minimum)

O=C(O)CCC(=O)O/N=C/S, C5H7NO4S

Rotational constants (GHz): 2.861, 0.326, 0.317

18
O=C(O)CCC(=O)O/N=C/S C5H7NO4S
H -1.6457 0.4135 -0.6300
H -1.2808 2.9384 -0.4680
H -0.7493 2.9559 3.0000
H -0.6190 1.0547 -1.9048
C 0.6519 -3.4185 -0.7229
H -0.3913 -3.6071 -0.9558
O -0.5491 3.1515 2.0761
N 1.1290 -2.2451 -0.5810
C -0.8316 2.0335 1.3823
H 0.4273 2.6362 -0.2052
O 1.4466 0.2618 0.0902
C -0.5663 2.2082 -0.0873
C -0.6899 0.8933 -0.8285
S 1.6611 -4.8232 -0.5486
O 0.0785 -1.3150 -0.8102
H 2.7687 -4.1251 -0.2658
O -1.2620 1.0353 1.8977
C 0.4218 -0.0481 -0.4384

O=C(CC1CC1)SCCO, C7H12O2S

Rotational constants (GHz): 2.006, 0.651, 0.611

22
O=C(CC1CC1)SCCO C7H12O2S
C 0.8722 2.4072 -2.1917
H 2.3698 1.7096 -0.6970
C -1.0945 0.0013 0.0241
C 1.5532 1.3847 -1.3219
H -0.8614 0.3415 -2.0831
O 0.7530 -0.9980 2.4162
H 1.2289 3.4247 -2.1565
H 0.0697 -2.8135 3.1391
H 0.0837 2.5201 -0.1276
C 0.3234 -2.3214 2.1935
H -1.9295 1.4750 -1.2381
O -1.4162 0.3896 1.1265
H -1.7553 -1.9353 1.7388
C -0.9919 0.9215 -1.1681
H 0.5149 2.0838 -3.1584
H -1.1369 -3.4661 1.1041
C 0.1725 1.8634 -0.9811
H 1.6483 0.3798 -1.7072
S -0.6605 -1.6700 -0.3375
C -0.8906 -2.4208 1.2864
H 1.1648 -2.8559 1.7528
H -0.0175 -0.4211 2.3866

OCc1nccc(S)n1, C5H6N2OS

Rotational constants (GHz): 3.342, 0.837, 0.672

15
OCc1nccc(S)n1 C5H6N2OS
C -1.7744 -0.1020 0.9496
N 0.3152 -1.1667 0.5293
C -0.8885 -1.1425 1.1198
O 2.7076 -1.2758 -0.5919
H -2.7401 -0.0918 1.4313
H 2.1521 -1.8071 -0.0074
H -1.1362 -1.9894 1.7453
H 1.7998 -0.0633 -1.9839
C -1.3538 0.9422 0.1182
H 2.4948 0.7694 -0.5982
N -0.1655 0.9381 -0.4747
H -1.5575 2.9454 -0.9421
C 0.6122 -0.1239 -0.2350
C 1.9594 -0.1324 -0.9050
S -2.4251 2.2996 -0.1553